# Conformers of O=[N+]([O-])c1ccc(C=C=C[C@H]2CO2)cc1 (computed, isolated molecules, atoms numbered as in the SMILES, hydrogens last, machine-learned potential, ±0.1 kcal/mol)

conformer,shape,ΔE (kcal/mol)
1,O1-N2-C4-C5 179°; C6-C7-C8-C9 179°; C9-C10-C11-C12 153°,0.00
2,O1-N2-C4-C5 1°; C6-C7-C8-C9 1°; C9-C10-C11-C12 154°,0.12
3,O1-N2-C4-C5 0°; C6-C7-C8-C9 -178°; C9-C10-C11-C12 86°,2.86